Electron affinities of radicals, computed (isolated molecules, 298.15 K, ±0.017 eV)

radical	anion	electron affinity (eV)
CC(C)C[NH]	CC(C)C[NH-]	0.719